Reaction enthalpies from bond strengths, computed (isolated molecules, 298.15 K, bond dissociation enthalpies in kJ/mol, ±2 kJ/mol)

O=Cc1ccc(C2CC2)cc1 + hydrogen chloride, Cl -> O=Cc1ccc(C2CC2Cl)cc1 + hydrogen, [H][H]; broken C-H in O=Cc1ccc(C2CC2)cc1 453.5, Cl-H in hydrogen chloride, Cl 431.1; formed C-Cl in O=Cc1ccc(C2CC2Cl)cc1 376.4, H-H in hydrogen, [H][H] 435.4; ΔH 884.6 - 811.8 = 72.8 kJ/mol

OCCCCc1ccncc1 + hydrogen, [H][H] -> CCCCc1ccncc1 + water, O; broken C-O in OCCCCc1ccncc1 393.6, H-H in hydrogen, [H][H] 435.4; formed C-H in CCCCc1ccncc1 423.6, O-H in water, O 496.4; ΔH 829.0 - 920.0 = -91.0 kJ/mol

O=C(O)CCN=CO + chlorine, ClCl -> hydrogen chloride, Cl + O=C(O)C(Cl)CN=CO; broken H-C in O=C(O)CCN=CO 399.2, Cl-Cl in chlorine, ClCl 242.0; formed H-Cl in hydrogen chloride, Cl 431.1, C-Cl in O=C(O)C(Cl)CN=CO 316.9; ΔH 641.2 - 748.0 = -106.8 kJ/mol

N#CCC(=O)Cc1ccccc1 + hydrogen chloride, Cl -> O=C(CCl)Cc1ccccc1 + hydrogen cyanide, C#N; broken C-C in N#CCC(=O)Cc1ccccc1 475.5, Cl-H in hydrogen chloride, Cl 431.1; formed C-Cl in O=C(CCl)Cc1ccccc1 320.3, C-H in hydrogen cyanide, C#N 528.3; ΔH 906.6 - 848.6 = 58.0 kJ/mol

CN(C=O)CCC#N + hydrogen fluoride, F -> O=CF + CNCCC#N; broken C-N in CN(C=O)CCC#N 393.2, F-H in hydrogen fluoride, F 570.3; formed C-F in O=CF 504.0, N-H in CNCCC#N 395.8; ΔH 963.5 - 899.8 = 63.7 kJ/mol

CC(=O)CC(Cl)c1ccncc1 + hydrogen peroxide, OO -> CC(=O)CC(O)Cl + Oc1ccncc1; broken C-C in CC(=O)CC(Cl)c1ccncc1 419.0, O-O in hydrogen peroxide, OO 209.5; formed C-O in CC(=O)CC(O)Cl 413.1, C-O in Oc1ccncc1 470.1; ΔH 628.5 - 883.2 = -254.7 kJ/mol